Conformers (calculated, gas phase, atoms numbered as in the SMILES, hydrogens last, ±0.4 kJ/mol):

CC(=O)N[C@@H](C[SiH3])OC(C)=O:

{"conformer": "1", "shape": "C1-C2-N4-C5 173°; C2-N4-C5-C6 141°; N4-C5-C6-Si7 170°; N4-C5-O8-C9 -59°; C5-O8-C9-C10 -178°", "relative_energy_kj_per_mol": 0.00}
{"conformer": "2", "shape": "C1-C2-N4-C5 175°; C2-N4-C5-C6 141°; N4-C5-C6-Si7 170°; N4-C5-O8-C9 -59°; C5-O8-C9-C10 -178°", "relative_energy_kj_per_mol": 0.09}
{"conformer": "3", "shape": "C1-C2-N4-C5 173°; C2-N4-C5-C6 159°; N4-C5-C6-Si7 70°; N4-C5-O8-C9 158°; C5-O8-C9-C10 -177°", "relative_energy_kj_per_mol": 3.70}
{"conformer": "4", "shape": "C1-C2-N4-C5 -16°; C2-N4-C5-C6 165°; N4-C5-C6-Si7 -59°; N4-C5-O8-C9 155°; C5-O8-C9-C10 180°", "relative_energy_kj_per_mol": 6.29}
{"conformer": "5", "shape": "C1-C2-N4-C5 -15°; C2-N4-C5-C6 165°; N4-C5-C6-Si7 71°; N4-C5-O8-C9 158°; C5-O8-C9-C10 180°", "relative_energy_kj_per_mol": 8.41}

O=C(OCc1cccs1)OCC(F)(F)F:

{"conformer": "1", "shape": "O1-C2-O3-C4 -3°; C2-O3-C4-C5 -81°; O3-C4-C5-C6 94°; O1-C2-O10-C11 -4°; C2-O10-C11-C12 -100°", "relative_energy_kj_per_mol": 0.00}
{"conformer": "2", "shape": "O1-C2-O3-C4 -5°; C2-O3-C4-C5 -82°; O3-C4-C5-C6 92°; O1-C2-O10-C11 3°; C2-O10-C11-C12 99°", "relative_energy_kj_per_mol": 0.19}
{"conformer": "3", "shape": "O1-C2-O3-C4 -4°; C2-O3-C4-C5 -81°; O3-C4-C5-C6 93°; O1-C2-O10-C11 0°; C2-O10-C11-C12 177°", "relative_energy_kj_per_mol": 0.49}
{"conformer": "4", "shape": "O1-C2-O3-C4 3°; C2-O3-C4-C5 85°; O3-C4-C5-C6 99°; O1-C2-O10-C11 0°; C2-O10-C11-C12 180°", "relative_energy_kj_per_mol": 0.95}
{"conformer": "5", "shape": "O1-C2-O3-C4 0°; C2-O3-C4-C5 176°; O3-C4-C5-C6 107°; O1-C2-O10-C11 0°; C2-O10-C11-C12 177°", "relative_energy_kj_per_mol": 4.85}

CN(c1cnccn1)c1c[nH]cc1N:

{"conformer": "1", "shape": "C1-N2-C3-C4 -179°; C1-N2-C9-C10 99°; C12-C13-N14-H24 32°", "relative_energy_kj_per_mol": 0.00}
{"conformer": "2", "shape": "C1-N2-C3-C4 -172°; C1-N2-C9-C10 58°; C12-C13-N14-H24 -158°", "relative_energy_kj_per_mol": 0.95}
{"conformer": "3", "shape": "C1-N2-C3-C4 0°; C1-N2-C9-C10 49°; C12-C13-N14-H24 130°; hydrogen bond N14-H···N8 2.22 Å", "relative_energy_kj_per_mol": 7.18}
{"conformer": "4", "shape": "C1-N2-C3-C4 3°; C1-N2-C9-C10 110°; C12-C13-N14-H24 20°", "relative_energy_kj_per_mol": 12.23}

COC(=O)c1cccc2c([N+](=O)[O-])c3c(cc12)CC3:

{"conformer": "1", "shape": "C1-O2-C3-O4 -2°; O2-C3-C5-C6 -26°; C9-C10-N11-O12 152°", "relative_energy_kj_per_mol": 0.00}
{"conformer": "2", "shape": "C1-O2-C3-O4 1°; O2-C3-C5-C6 -143°; C9-C10-N11-O12 30°", "relative_energy_kj_per_mol": 6.43}
{"conformer": "3", "shape": "C1-O2-C3-O4 173°; O2-C3-C5-C6 105°; C9-C10-N11-O12 152°", "relative_energy_kj_per_mol": 34.66}